Conformers, calculated (isolated molecules, atoms numbered as in the SMILES, hydrogens last, from a machine-learned potential, ±0.004 eV):

N#C/C=C\[C@H]1C[C@@H]1O:

conformer	shape	relative energy (eV)
1	C3-C4-C5-C6 -126°; C6-C7-O8-H15 -153°	0.000
2	C3-C4-C5-C6 -34°; C6-C7-O8-H15 78°	0.021
3	C3-C4-C5-C6 28°; C6-C7-O8-H15 75°	0.040

CN(Cc1cccs1)C(=O)Cc1ccncc1:

conformer	shape	relative energy (eV)
1	C1-N2-C3-C4 -85°; N2-C3-C4-C5 -92°; C1-N2-C9-O10 171°; N2-C9-C11-C12 70°; C9-C11-C12-C13 -149°	0.000
2	C1-N2-C3-C4 -74°; N2-C3-C4-C5 104°; C1-N2-C9-O10 164°; N2-C9-C11-C12 79°; C9-C11-C12-C13 43°	0.002
3	C1-N2-C3-C4 -79°; N2-C3-C4-C5 -7°; C1-N2-C9-O10 -1°; N2-C9-C11-C12 -80°; C9-C11-C12-C13 -57°	0.038
4	C1-N2-C3-C4 -59°; N2-C3-C4-C5 -81°; C1-N2-C9-O10 0°; N2-C9-C11-C12 -81°; C9-C11-C12-C13 -44°	0.044
5	C1-N2-C3-C4 93°; N2-C3-C4-C5 -6°; C1-N2-C9-O10 3°; N2-C9-C11-C12 -79°; C9-C11-C12-C13 -44°	0.052

C#C/C(CO)=N\O:

conformer	shape	relative energy (eV)
1	C2-C3-C4-O5 -180°; C3-C4-O5-H11 -2°; C3-N6-O7-H12 180°; hydrogen bond O5-H···N6 2.05 Å	0.000
2	C2-C3-C4-O5 -58°; C3-C4-O5-H11 61°; C3-N6-O7-H12 179°	0.039
3	C2-C3-C4-O5 -65°; C3-C4-O5-H11 -64°; C3-N6-O7-H12 -179°	0.045